## Bond dissociation enthalpies (calculated, isolated molecules, 298.15 K, ±0.5 kcal/mol)

### Cc1cccc(C#N)c1C

| bond | radicals formed | bond dissociation enthalpy (kcal/mol) |
| --- | --- | --- |
| C-C | methyl radical ([CH3]) + Cc1[c]cccc1C#N | 103.7 |
| C-C | Cc1[c]cccc1C + [C]#N | 134.4 |
| C-C | Cc1[c]c(C#N)ccc1 + methyl radical ([CH3]) | 105.7 |
| C-H | [CH2]c1cccc(C#N)c1C + hydrogen atom ([H]) | 90.1 |
| C-H | Cc1[c]ccc(C#N)c1C + hydrogen atom ([H]) | 112.6 |
| C-H | Cc1c[c]cc(C#N)c1C + hydrogen atom ([H]) | 113.4 |
| C-H | Cc1cc[c]c(C#N)c1C + hydrogen atom ([H]) | 114.5 |
| C-H | [CH2]c1c(C)cccc1C#N + hydrogen atom ([H]) | 89.3 |

### N#CC=CF

| bond | radicals formed | bond dissociation enthalpy (kcal/mol) |
| --- | --- | --- |
| C-C | [C]#N + [CH]=CF | 134.0 |
| C-F | [CH]=CC#N + fluorine atom ([F]) | 125.1 |
| C-H | N#C[C]=CF + hydrogen atom ([H]) | 110.1 |
| C-H | N#CC=[C]F + hydrogen atom ([H]) | 114.4 |